Calculated positions (Å) and forces (eV/Å, ±0.009), one bond to hydrogen stretched or pressed. Atoms in the order of the SMILES, hydrogens last

molecule                bond    relaxed length (Å)  length (Å)  force on H, away from its neighbour (eV/Å)  energy above the relaxed shape (eV)
C=CC[C@@H](/C=C\N)OC=C  C4–H16  1.094               0.963       6.143                                       0.352
C#C/C=N\CCC#N           C6–H13  1.087               1.415       -4.509                                      0.995

C=CC[C@@H](/C=C\N)OC=C

atom x y z Fx Fy Fz
C1 -1.725 -2.299 2.323 -0.034 -0.019 0.027
C2 -0.786 -1.812 1.514 0.013 0.030 -0.021
C3 -0.342 -0.383 1.513 0.118 -0.018 0.045
C4 -0.593 0.312 0.178 5.670 0.614 1.432
C5 -0.211 1.763 0.199 0.128 -0.007 0.020
C6 1.041 2.226 0.059 -0.044 0.034 0.016
N7 2.187 1.465 -0.093 0.044 0.025 -0.013
O8 0.166 -0.430 -0.796 0.115 -0.068 -0.085
C9 -0.094 -0.097 -2.088 -0.002 -0.027 0.016
C10 0.619 -0.592 -3.097 0.011 0.003 0.013
H11 -2.021 -3.337 2.283 0.005 0.003 -0.001
H12 -2.220 -1.670 3.053 0.007 0.002 -0.009
H13 -0.311 -2.465 0.792 0.003 -0.004 -0.001
H14 -0.868 0.174 2.290 -0.006 0.010 0.009
H15 0.728 -0.310 1.727 -0.019 -0.004 0.015
H16 -1.525 0.224 -0.048 -5.939 -0.571 -1.463
H17 -0.998 2.482 0.375 -0.014 0.010 0.002
H18 1.215 3.293 0.112 0.009 -0.006 -0.005
H19 2.029 0.533 -0.440 -0.007 -0.023 -0.008
H20 2.948 1.933 -0.555 -0.031 -0.008 0.021
H21 -0.917 0.591 -2.238 -0.012 0.014 -0.007
H22 1.440 -1.272 -2.925 -0.012 0.006 0.001
H23 0.366 -0.319 -4.108 -0.002 0.002 -0.008

C#C/C=N\CCC#N

atom x y z Fx Fy Fz
C1 -0.119 -0.200 2.883 -0.039 0.005 0.054
C2 0.590 -0.305 1.912 0.031 -0.014 -0.040
C3 1.466 -0.471 0.783 0.001 -0.009 0.027
N4 1.330 0.058 -0.369 0.020 0.037 0.036
C5 0.179 0.902 -0.618 0.212 -0.119 -0.355
C6 -0.663 0.269 -1.727 2.074 -0.660 -2.831
C7 -1.253 -0.997 -1.290 0.226 0.067 -0.266
N8 -1.711 -1.990 -0.914 -0.009 0.020 0.015
H9 -0.750 -0.111 3.733 0.011 0.001 -0.020
H10 2.325 -1.115 0.938 -0.007 0.008 0.000
H11 -0.436 1.074 0.269 -0.068 -0.038 -0.010
H12 0.548 1.861 -0.983 -0.010 0.001 0.016
H13 0.148 0.023 -2.860 -2.595 0.752 3.610
H14 -1.467 0.944 -2.018 0.155 -0.051 -0.234